Deprotonation enthalpies of CCCCCNC(C)=O (calculated, isolated molecules, 298.15 K, from a machine-learned potential, ±0.5 kcal/mol)

ion formed: atom; deprotonation enthalpy (kcal/mol)
- CCCCC[N-]C(C)=O: N; 359.7
- [CH2-]C(=O)NCCCCC: C; 376.5